## Proton affinities (computed, gas phase, 298.15 K, ±1.7 kJ/mol)

### CC(C)(C)CS

ion formed: atom; proton affinity (kJ/mol)
CC(C)(C)C[SH2+]: S; 806.8

### CN(C)CS

C[NH+](C)CS: N; 929.3

### CP(C)CS

C[PH+](C)CS: P; 941.3
CP(C)C[SH2+]: S; 801.2

### CS (methanethiol)

C[SH2+]: S; 775.5

### CS(=O)CS

CS(=[OH+])CS: O; 870.7

### CSCS

C[SH+]CS: S; 821.2
CSC[SH2+]: S; 784.4